**Tautomers, calculated (gas phase, 298.15 K, from a machine-learned potential, ±1.7 kJ/mol)**

tautomer A	tautomer B	ΔH (A to B) (kJ/mol)	ΔG (A to B) (kJ/mol)
O=c1nnn(B(O)O)[nH]1	OB(O)n1nnc(O)n1	-43	-38
OCC=C1C=NC=CN1	OCCc1cnccn1	-82	-80
OCC=C1C=NN=CN1	OCCc1cnncn1	-56	-53
OCCc1csc(=S)[nH]1	OCCc1csc(S)n1	12	11
OCC=C1NC(O)=NS1	OCCc1nc(O)ns1	-86	-81
OCC=C1N=C(O)NS1	OCCc1nc(O)ns1	-107	-102
O=C1NSC(=CCO)N1	OCCc1nc(O)ns1	-58	-55
OCC=C1NC=NN1	OCCc1nc[nH]n1	-113	-111
OCCc1ncn[nH]1	OCCc1nc[nH]n1	2	2
OCC=C1N=CNN1	OCCc1nc[nH]n1	-144	-143
OCCc1nnc[nH]1	OCCc1nc[nH]n1	-21	-21